# Computed conformers of CS(=O)(=O)[C@H]1SC[C@@]2(CCO)CCN[C@@]12N (isolated molecules, atoms numbered as in the SMILES, hydrogens last, ±0.1 kcal/mol)

conformer: shape | energy above the lowest (kcal/mol)
1: C1-S2-C5-S6 -41°; C7-C8-C9-C10 -64°; C8-C9-C10-O11 -74°; C9-C10-O11-H27 4°; N14-C15-N16-H33 63°; hydrogen bond O11-H···N16 1.96 Å; hydrogen bond N16-H···O3 2.27 Å | 0.00
2: C1-S2-C5-S6 -43°; C7-C8-C9-C10 65°; C8-C9-C10-O11 -72°; C9-C10-O11-H27 -62°; N14-C15-N16-H33 179° | 0.42
3: C1-S2-C5-S6 -44°; C7-C8-C9-C10 49°; C8-C9-C10-O11 55°; C9-C10-O11-H27 175°; N14-C15-N16-H33 -53° | 0.62
4: C1-S2-C5-S6 -59°; C7-C8-C9-C10 -172°; C8-C9-C10-O11 83°; C9-C10-O11-H27 -70°; N14-C15-N16-H33 67°; hydrogen bond O11-H···N16 1.88 Å; hydrogen bond N16-H···O3 2.14 Å | 2.54
5: C1-S2-C5-S6 74°; C7-C8-C9-C10 -53°; C8-C9-C10-O11 -73°; C9-C10-O11-H27 -178°; N14-C15-N16-H33 61°; hydrogen bond N16-H···O11 2.29 Å | 3.19